Bond dissociation enthalpy by substituent (calculated, gas phase, 298.15 K, ±0.5 kcal/mol)

| substituent | molecule | product | bond dissociation enthalpy (kcal/mol) |
| --- | --- | --- | --- |
| acetoxy | CNC(=O)c1cccc(OC(C)=O)c1 | [CH2]NC(=O)c1cccc(OC(C)=O)c1 + [H] | 92.9 |
| dimethylamino | CNC(=O)c1cccc(N(C)C)c1 | [CH2]NC(=O)c1cccc(N(C)C)c1 + [H] | 93.1 |
| cyclopropyl | CNC(=O)c1cccc(C2CC2)c1 | [CH2]NC(=O)c1cccc(C2CC2)c1 + [H] | 93.2 |
| methoxy | CNC(=O)c1cccc(OC)c1 | [CH2]NC(=O)c1cccc(OC)c1 + [H] | 93.2 |
| methoxycarbonyl | CNC(=O)c1cccc(C(=O)OC)c1 | [CH2]NC(=O)c1cccc(C(=O)OC)c1 + [H] | 93.3 |
| carbamoyl | CNC(=O)c1cccc(C(N)=O)c1 | [CH2]NC(=O)c1cccc(C(N)=O)c1 + [H] | 93.3 |
| hydroxy | CNC(=O)c1cccc(O)c1 | [CH2]NC(=O)c1cccc(O)c1 + [H] | 93.3 |
| ethynyl | C#Cc1cccc(C(=O)NC)c1 | C#Cc1cccc(C(=O)N[CH2])c1 + [H] | 93.4 |
| bromo | CNC(=O)c1cccc(Br)c1 | [CH2]NC(=O)c1cccc(Br)c1 + [H] | 93.5 |
| methylsulfonyl | CNC(=O)c1cccc(S(C)(=O)=O)c1 | [CH2]NC(=O)c1cccc(S(C)(=O)=O)c1 + [H] | 93.5 |
| trifluoromethyl | CNC(=O)c1cccc(C(F)(F)F)c1 | [CH2]NC(=O)c1cccc(C(F)(F)F)c1 + [H] | 93.6 |
| cyano | CNC(=O)c1cccc(C#N)c1 | [CH2]NC(=O)c1cccc(C#N)c1 + [H] | 93.6 |